## Geometry (computed, gas phase, Å, at the energy minimum)

13
C4H7NO
H -2.023 -0.659 -1.813
H 1.772 1.747 0.816
C -1.080 -0.727 -1.240
H -1.493 0.567 0.361
O -0.035 -0.951 -1.794
C -1.238 -0.494 0.244
H 1.802 -0.597 1.557
N -0.099 -0.903 1.033
C 0.972 -0.220 0.963
H 1.919 0.778 -0.648
H -2.117 -1.054 0.568
H 0.364 1.488 -0.230
C 1.257 1.025 0.182

Structure: C/C=N\CC=O